Effects of one substituent, calculated (gas phase)

**Length of the C-C bond**

{"substituent": "nitro", "molecule": "O=C(Br)C(=O)[N+](=O)[O-]", "length_of_the_c_c_bond_angstrom": 1.524}
{"substituent": "carbamoyl", "molecule": "NC(=O)C(=O)C(=O)Br", "length_of_the_c_c_bond_angstrom": 1.527}
{"substituent": "H", "molecule": "O=CC(=O)Br", "length_of_the_c_c_bond_angstrom": 1.535}
{"substituent": "cyano", "molecule": "N#CC(=O)C(=O)Br", "length_of_the_c_c_bond_angstrom": 1.540}
{"substituent": "2-thienyl", "molecule": "O=C(Br)C(=O)c1cccs1", "length_of_the_c_c_bond_angstrom": 1.545}

**Length of the C=O bond**

{"substituent": "dihydroxyboryl", "molecule": "O=C=CB(O)O", "length_of_the_c_o_bond_angstrom": 1.154}
{"substituent": "mercapto", "molecule": "O=C=CS", "length_of_the_c_o_bond_angstrom": 1.157}
{"substituent": "bromo", "molecule": "O=C=CBr", "length_of_the_c_o_bond_angstrom": 1.160}
{"substituent": "acetoxy", "molecule": "CC(=O)OC=C=O", "length_of_the_c_o_bond_angstrom": 1.163}
{"substituent": "acetamido", "molecule": "CC(=O)NC=C=O", "length_of_the_c_o_bond_angstrom": 1.164}